# Calculated conformers (isolated molecules, atoms numbered as in the SMILES, hydrogens last, ±0.1 kcal/mol)

## O=C(Nc1nnno1)[C@@H]1CNC[C@@H]1S(=O)(=O)Nc1ccccn1

conformer	shape	relative energy (kcal/mol)
1	O1-C2-N3-C4 -10°; C2-N3-C4-N5 -174°; O1-C2-C9-C10 -140°; C12-C13-S14-O15 169°; C13-S14-N17-C18 85°; hydrogen bond N3-H···N11 1.90 Å	0.00
2	O1-C2-N3-C4 10°; C2-N3-C4-N5 169°; O1-C2-C9-C10 14°; C12-C13-S14-O15 179°; C13-S14-N17-C18 55°; hydrogen bond N3-H···O15 2.21 Å	1.73
3	O1-C2-N3-C4 168°; C2-N3-C4-N5 20°; O1-C2-C9-C10 18°; C12-C13-S14-O15 -48°; C13-S14-N17-C18 -69°	2.16
4	O1-C2-N3-C4 -11°; C2-N3-C4-N5 -158°; O1-C2-C9-C10 -133°; C12-C13-S14-O15 50°; C13-S14-N17-C18 176°; hydrogen bond N17-H···N11 2.08 Å	5.52
5	O1-C2-N3-C4 -8°; C2-N3-C4-N5 -167°; O1-C2-C9-C10 -130°; C12-C13-S14-O15 174°; C13-S14-N17-C18 82°; hydrogen bond N3-H···O16 2.11 Å	6.03

## CC(C)c1ccc(Cl)c2nnc(C(F)(F)F)nc12

conformer	shape	relative energy (kcal/mol)
1	C1-C2-C4-C5 -64°; N11-C12-C13-F14 -59°	0.00
2	C1-C2-C4-C5 116°; N11-C12-C13-F14 -178°	0.19

## CC(C)c1ccc2nc(C(C)C)[nH]c2c1

conformer	shape	relative energy (kcal/mol)
1	C1-C2-C4-C5 64°; N8-C9-C10-C11 42°	0.00
2	C1-C2-C4-C5 117°; N8-C9-C10-C11 -45°	0.17
3	C1-C2-C4-C5 118°; N8-C9-C10-C11 -118°	0.39

## C[C@@]1(/C=C/c2cncc3c2CC3)C[C@@H]1CO

conformer	shape	relative energy (kcal/mol)
1	C1-C2-C3-C4 133°; C3-C4-C5-C6 177°; C13-C14-C15-O16 -150°; C14-C15-O16-H33 64°	0.00
2	C1-C2-C3-C4 123°; C3-C4-C5-C6 178°; C13-C14-C15-O16 -151°; C14-C15-O16-H33 -175°	0.27
3	C1-C2-C3-C4 121°; C3-C4-C5-C6 180°; C13-C14-C15-O16 83°; C14-C15-O16-H33 -53°	0.77
4	C1-C2-C3-C4 125°; C3-C4-C5-C6 -25°; C13-C14-C15-O16 -149°; C14-C15-O16-H33 -176°	1.76
5	C1-C2-C3-C4 -99°; C3-C4-C5-C6 178°; C13-C14-C15-O16 83°; C14-C15-O16-H33 -52°	2.14

## C#CCCC(=S)OC[S@@](C)=O

conformer	shape	relative energy (kcal/mol)
1	C2-C3-C4-C5 56°; C3-C4-C5-S6 76°; C4-C5-O7-C8 173°; C5-O7-C8-S9 -81°; O7-C8-S9-C10 168°	0.00
2	C2-C3-C4-C5 61°; C3-C4-C5-S6 71°; C4-C5-O7-C8 176°; C5-O7-C8-S9 -176°; O7-C8-S9-C10 67°	0.81
3	C2-C3-C4-C5 180°; C3-C4-C5-S6 104°; C4-C5-O7-C8 175°; C5-O7-C8-S9 -83°; O7-C8-S9-C10 168°	0.89
4	C2-C3-C4-C5 -60°; C3-C4-C5-S6 121°; C4-C5-O7-C8 177°; C5-O7-C8-S9 -82°; O7-C8-S9-C10 163°	1.16
5	C2-C3-C4-C5 -178°; C3-C4-C5-S6 -97°; C4-C5-O7-C8 -177°; C5-O7-C8-S9 86°; O7-C8-S9-C10 66°	1.54

## CS[C@@H]1CCCS[C@@H]1C(C)(C)C

conformer	shape	relative energy (kcal/mol)
1	C1-S2-C3-C4 -81°; S7-C8-C9-C10 -166°; S2 on C3 axial; C9 on C8 equatorial	0.00
2	C1-S2-C3-C4 79°; S7-C8-C9-C10 -173°; S2 on C3 axial; C9 on C8 equatorial	3.12
3	C1-S2-C3-C4 -162°; S7-C8-C9-C10 -94°; S2 on C3 equatorial; C9 on C8 axial	4.84